# Bonds broken and formed, computed (isolated molecules, 298.15 K, bond dissociation enthalpies in kcal/mol, from a machine-learned potential, ±0.5 kcal/mol)

CC(CC#N)C(N)=O + C (methane) -> CCC(C)C(N)=O + C#N (hydrogen cyanide): ΔH 9.7 kcal/mol
  broken: C-C in CC(CC#N)C(N)=O 121.9, C-H in C (methane) 104.7
  formed: C-C in CCC(C)C(N)=O 90.6, C-H in C#N (hydrogen cyanide) 126.3

CC(CC#N)C1CC1 + CCl (chloromethane) -> CCC#N + CC(Cl)C1CC1: ΔH -2.5 kcal/mol
  broken: C-C in CC(CC#N)C1CC1 81.5, C-Cl in CCl (chloromethane) 83.6
  formed: C-C in CCC#N 83.7, C-Cl in CC(Cl)C1CC1 83.9